Enthalpies of isomers, calculated (gas phase, 298.15 K, ±0.2 kcal/mol)

**C6H11NO**

isomer: relative enthalpy (kcal/mol)
CC[C@@H](C=O)/C=C\N: 0.0
CC[C@@H](C=O)/C=C/N: 2.6

**C7H10O3**

COC/C=C/C(C=O)C=O: 1.3
COC/C=C\C(C=O)C=O: 0.0

**C11H15NO**

C(=N/c1ccoc1)/C1CCCCC1: 2.6
C(=N\c1ccoc1)/C1CCCCC1: 0.0

**C11H15N3O2**

C/N=C(\Cc1ccc([N+](=O)[O-])cc1)N(C)C: 0.0
C/N=C(/Cc1ccc([N+](=O)[O-])cc1)N(C)C: 4.0